Computed reaction thermochemistry (gas phase, 298.15 K, from a machine-learned potential, ±0.03 eV)

reaction: heat of reaction (eV) | ΔG (eV) | log10 K
CC1CC1SCO → CC1CC1SC=O + hydrogen ([H][H]): 0.492 | 0.130 | -2.2
CC1CC2CCCC12 + chlorine (ClCl) → CC1CC2CCCC12Cl + hydrogen chloride (Cl): -1.456 | -1.418 | 24.0
CC1CCC(F)SC1 + chlorine (ClCl) → CC1CCC(F)(Cl)SC1 + hydrogen chloride (Cl): -1.293 | -1.257 | 21.3
CC1CCC(N)(O)O1 + chlorine (ClCl) → CC1CC(Cl)C(N)(O)O1 + hydrogen chloride (Cl): -1.324 | -1.293 | 21.9
CC1CCC(N)SC1 + hydrogen peroxide (OO) → CC1CCC(N)S(=O)C1 + water (O): -2.308 | -2.245 | 37.9
CC1CCC(S)C1CO + chlorine (ClCl) → CC1CCC(S)C1C(O)Cl + hydrogen chloride (Cl): -1.484 | -1.463 | 24.7
CC1CCC1(N)N(C)C + chlorine (ClCl) → CC1CCC1(N)N(C)CCl + hydrogen chloride (Cl): -1.538 | -1.519 | 25.7
CC1CCC1Br → CC1C=CC1 + hydrogen bromide (Br): 1.011 | 0.549 | -9.3
CC1CCC2CCC12 + chlorine (ClCl) → CC1CCC2C(Cl)CC12 + hydrogen chloride (Cl): -1.416 | -1.386 | 23.4
CC1CCC2OCC2N1 + chlorine (ClCl) → ClCC1CCC2OCC2N1 + hydrogen chloride (Cl): -1.268 | -1.250 | 21.1
CC1CCCC(NN)C1 + chlorine (ClCl) → CC1(Cl)CCCC(NN)C1 + hydrogen chloride (Cl): -1.470 | -1.428 | 24.1
CC1CCCC(O)CC1 → CC1CC=CCCC1 + water (O): 0.370 | -0.128 | 2.2